A distorted molecule: calculated positions (Å) and forces (eV/Å, ±0.009); atoms in the order of the SMILES, hydrogens last

O/C=C/C=N\S

Energy above the relaxed shape: 0.843 eV

Positions:
O1 -0.640 1.192 2.500
C2 -0.930 0.456 1.350
C3 -0.063 0.153 0.297
C4 -0.475 -0.495 -0.821
N5 0.182 -0.868 -1.851
S6 1.906 -0.520 -1.990
H7 0.373 1.345 2.508
H8 -1.943 0.219 1.369
H9 0.971 0.418 0.463
H10 -1.605 -0.836 -0.802
H11 2.068 -1.052 -3.080

Forces:
O1 2.599 -0.794 -1.487
C2 2.655 0.942 -0.447
C3 -0.162 2.352 5.284
C4 -3.091 -2.358 -2.023
N5 1.027 -0.279 -1.143
S6 -1.531 1.900 4.276
H7 -2.485 -0.265 0.020
H8 -1.534 -0.474 -0.268
H9 0.229 0.116 -0.293
H10 2.139 0.698 -0.335
H11 0.154 -1.837 -3.586